## Bond strengths, computed (gas phase, 298.15 K, from a machine-learned potential, ±0.5 kcal/mol)

### N#CC1CC(O)CO1

| bond | radicals formed | bond dissociation enthalpy (kcal/mol) |
| --- | --- | --- |
| C-C | [C]#N + OC1C[CH]OC1 | 111.5 |
| O-H | N#CC1CC([O])CO1 + [H] | 106.8 |
| C-H | N#CC1[CH]C(O)CO1 + [H] | 100.3 |
| C-H | N#CC1C[C](O)CO1 + [H] | 96.5 |
| C-H | N#CC1CC(O)[CH]O1 + [H] | 94.4 |
| C-O | N#CC1C[CH]CO1 + [OH] | 93.7 |
| C-H | N#C[C]1CC(O)CO1 + [H] | 85.5 |

### N#CC1COC(Br)C1

| bond | radicals formed | bond dissociation enthalpy (kcal/mol) |
| --- | --- | --- |
| C-C | [C]#N + BrC1C[CH]CO1 | 116.7 |
| C-H | N#CC1[CH]C(Br)OC1 + [H] | 98.0 |
| C-H | N#CC1CO[C](Br)C1 + [H] | 97.6 |
| C-H | N#CC1[CH]OC(Br)C1 + [H] | 96.9 |
| C-H | N#C[C]1COC(Br)C1 + [H] | 90.4 |
| C-Br | N#CC1C[CH]OC1 + [Br] | 68.6 |

### N#CC1COC(C=O)C1

| bond | radicals formed | bond dissociation enthalpy (kcal/mol) |
| --- | --- | --- |
| C-C | [C]#N + O=CC1C[CH]CO1 | 117.2 |
| C-H | N#CC1[CH]C(C=O)OC1 + [H] | 99.8 |
| C-H | N#CC1[CH]OC(C=O)C1 + [H] | 95.5 |
| C-H | N#C[C]1COC(C=O)C1 + [H] | 90.7 |
| C-H | N#CC1COC([C]=O)C1 + [H] | 90.0 |
| C-H | N#CC1CO[C](C=O)C1 + [H] | 80.0 |
| C-C | N#CC1C[CH]OC1 + [CH]=O | 77.2 |

### N#CC1COC(CN)C1

| bond | radicals formed | bond dissociation enthalpy (kcal/mol) |
| --- | --- | --- |
| C-C | [C]#N + NCC1C[CH]CO1 | 119.0 |
| N-H | N#CC1COC(C[NH])C1 + [H] | 101.7 |
| C-H | N#CC1[CH]C(CN)OC1 + [H] | 100.6 |
| C-H | N#CC1[CH]OC(CN)C1 + [H] | 95.4 |
| C-H | N#CC1CO[C](CN)C1 + [H] | 95.0 |
| C-H | N#CC1COC([CH]N)C1 + [H] | 92.8 |
| C-H | N#C[C]1COC(CN)C1 + [H] | 90.4 |
| C-N | [CH2]C1CC(C#N)CO1 + [NH2] | 89.0 |
| C-C | N#CC1C[CH]OC1 + [CH2]N | 81.2 |

### N#CC1COC(CO)C1

| bond | radicals formed | bond dissociation enthalpy (kcal/mol) |
| --- | --- | --- |
| C-C | [C]#N + OCC1C[CH]CO1 | 117.9 |
| O-H | N#CC1COC(C[O])C1 + [H] | 107.0 |
| C-H | N#CC1[CH]C(CO)OC1 + [H] | 100.7 |
| C-O | [CH2]C1CC(C#N)CO1 + [OH] | 97.2 |
| C-H | N#CC1COC([CH]O)C1 + [H] | 95.8 |
| C-H | N#CC1CO[C](CO)C1 + [H] | 94.7 |
| C-H | N#CC1[CH]OC(CO)C1 + [H] | 94.7 |
| C-H | N#C[C]1COC(CO)C1 + [H] | 90.1 |
| C-C | N#CC1C[CH]OC1 + [CH2]O | 85.0 |

### N#CC1COC(Cl)C1

| bond | radicals formed | bond dissociation enthalpy (kcal/mol) |
| --- | --- | --- |
| C-C | [C]#N + ClC1C[CH]CO1 | 116.7 |
| C-H | N#CC1[CH]C(Cl)OC1 + [H] | 99.7 |
| C-H | N#CC1CO[C](Cl)C1 + [H] | 97.1 |
| C-H | N#CC1[CH]OC(Cl)C1 + [H] | 96.7 |
| C-H | N#C[C]1COC(Cl)C1 + [H] | 90.3 |
| C-Cl | N#CC1C[CH]OC1 + [Cl] | 83.0 |

### N#CC1COC(F)C1

| bond | radicals formed | bond dissociation enthalpy (kcal/mol) |
| --- | --- | --- |
| C-F | N#CC1C[CH]OC1 + [F] | 117.1 |
| C-C | [C]#N + FC1C[CH]CO1 | 117.0 |
| C-H | N#CC1[CH]C(F)OC1 + [H] | 101.7 |
| C-H | N#CC1CO[C](F)C1 + [H] | 101.3 |
| C-H | N#CC1[CH]OC(F)C1 + [H] | 97.0 |
| C-H | N#C[C]1COC(F)C1 + [H] | 90.4 |

### N#CC1COC(O)C1

| bond | radicals formed | bond dissociation enthalpy (kcal/mol) |
| --- | --- | --- |
| C-C | [C]#N + OC1C[CH]CO1 | 117.7 |
| O-H | N#CC1COC([O])C1 + [H] | 107.4 |
| C-H | N#CC1[CH]C(O)OC1 + [H] | 101.7 |
| C-O | N#CC1C[CH]OC1 + [OH] | 99.1 |
| C-H | N#CC1CO[C](O)C1 + [H] | 96.9 |
| C-H | N#CC1[CH]OC(O)C1 + [H] | 95.8 |
| C-H | N#C[C]1COC(O)C1 + [H] | 90.1 |